Conformers (computed, isolated molecules, atoms numbered as in the SMILES, hydrogens last, from a machine-learned potential, ±0.4 kJ/mol)

**C[C@H]1CCCN(/C=N/c2nn[nH]c2SCN(C)C)C1**

conformer: shape | relative energy (kJ/mol)
1: C5-N6-C7-N8 175°; C7-N8-C9-N10 -12°; N12-C13-S14-C15 -128°; C13-S14-C15-N16 83°; S14-C15-N16-C17 -67° | 0.00
2: C5-N6-C7-N8 178°; C7-N8-C9-N10 6°; N12-C13-S14-C15 128°; C13-S14-C15-N16 -83°; S14-C15-N16-C17 -63° | 0.08
3: C5-N6-C7-N8 -7°; C7-N8-C9-N10 2°; N12-C13-S14-C15 -131°; C13-S14-C15-N16 81°; S14-C15-N16-C17 63° | 2.80
4: C5-N6-C7-N8 -6°; C7-N8-C9-N10 -5°; N12-C13-S14-C15 -126°; C13-S14-C15-N16 145°; S14-C15-N16-C17 -67° | 11.39
5: C5-N6-C7-N8 -170°; C7-N8-C9-N10 7°; N12-C13-S14-C15 -109°; C13-S14-C15-N16 -140°; S14-C15-N16-C17 76° | 12.47

**Fc1nc(OC[C@H]2Cc3cnoc3S2)ns1**

1: N3-C4-O5-C6 -179°; C4-O5-C6-C7 176°; O5-C6-C7-C8 178° | 0.00
2: N3-C4-O5-C6 179°; C4-O5-C6-C7 -79°; O5-C6-C7-C8 -178° | 0.34
3: N3-C4-O5-C6 179°; C4-O5-C6-C7 -177°; O5-C6-C7-C8 63° | 0.46
4: N3-C4-O5-C6 -179°; C4-O5-C6-C7 82°; O5-C6-C7-C8 59° | 0.94
5: N3-C4-O5-C6 -179°; C4-O5-C6-C7 -179°; O5-C6-C7-C8 -54° | 2.90